**Geometry and vibrations, computed (gas phase, Å, at the energy minimum)**

C/C=N\C(=O)CSC, C5H9NOS

17
C/C=N\C(=O)CSC C5H9NOS
O -1.578 0.037 -1.148
H -1.473 -1.363 2.576
H 2.221 1.941 -1.039
N -1.197 -1.413 0.593
C -0.871 -0.791 -0.616
H -1.537 1.151 2.445
C 1.467 1.244 -1.394
H 0.477 1.616 -1.141
S 1.798 -0.332 -0.586
H -0.462 1.129 1.035
H 0.595 -2.326 -0.971
C -1.157 -0.796 1.703
H 0.127 0.616 2.628
C 0.408 -1.289 -1.240
H 1.550 1.141 -2.474
H 0.359 -1.178 -2.321
C -0.727 0.613 1.951

Frequencies (harmonic, cm-1): 53, 72, 106, 133, 148, 170, 198, 278, 289, 442, 506, 642, 681, 733, 791, 833, 871, 909, 932, 985, 1016, 1090, 1128, 1155, 1238, 1274, 1364, 1405, 1430, 1454, 1471, 1473, 1483, 1494, 1734, 1747, 3046, 3047, 3079, 3108, 3112, 3137, 3150, 3152, 3167
Zero-point energy: 3.702 eV
Entropy at 298.15 K (vibrations below 60 cm^-1 counted as 60): 411.7 J/(mol K)
Rotational constants (GHz): 2.409, 1.260, 1.136

C#C[C@H]1N[C@@H]1CCl, C5H6ClN

13
C#C[C@H]1N[C@@H]1CCl C5H6ClN
H 0.317 -2.252 -1.626
C -0.003 -1.879 -0.658
H -0.420 1.286 -1.439
H 0.930 3.395 1.990
Cl 0.907 -2.785 0.583
C 0.255 -0.412 -0.527
C -0.567 0.402 0.398
H -1.058 -2.091 -0.518
N -0.815 0.433 -1.061
H -1.344 -0.098 0.960
C 0.500 2.537 1.537
C 0.018 1.556 1.029
H 1.280 -0.092 -0.667

Frequencies (harmonic, cm-1): 75, 111, 164, 232, 355, 397, 496, 538, 631, 675, 767, 803, 852, 928, 969, 1036, 1068, 1119, 1153, 1193, 1267, 1272, 1298, 1360, 1476, 1497, 2179, 3096, 3156, 3169, 3174, 3463, 3519
Zero-point energy: 2.696 eV
Entropy at 298.15 K (vibrations below 60 cm^-1 counted as 60): 358.8 J/(mol K)
Rotational constants (GHz): 4.395, 1.143, 0.953